# Bonds broken and formed (calculated, gas phase, 298.15 K, bond dissociation enthalpies in kJ/mol, machine-learned potential, ±2 kJ/mol)

CC(=O)c1cccc(C(C)(C)C)c1 + water, O → methanol, CO + CC(C)(C)c1cccc(C=O)c1
Broken: C-C in CC(=O)c1cccc(C(C)(C)C)c1 355.2, O-H in water, O 496.4
Formed: C-O in methanol, CO 384.1, C-H in CC(C)(C)c1cccc(C=O)c1 380.8
ΔH = 851.6 - 764.9 = 86.7 kJ/mol

CC(=O)c1cccc(C(C)=O)c1 + hydrogen fluoride, F → CC(=O)c1cccc(F)c1 + acetaldehyde, CC=O
Broken: C-C in CC(=O)c1cccc(C(C)=O)c1 409.8, F-H in hydrogen fluoride, F 570.3
Formed: C-F in CC(=O)c1cccc(F)c1 528.3, C-H in acetaldehyde, CC=O 372.9
ΔH = 980.1 - 901.2 = 78.9 kJ/mol

CC(=O)c1cccc(S(C)(=O)=O)c1 + hydrogen sulfide, S → methanethiol, CS + CS(=O)(=O)c1cccc(C=O)c1
Broken: C-C in CC(=O)c1cccc(S(C)(=O)=O)c1 360.7, S-H in hydrogen sulfide, S 380.5
Formed: C-S in methanethiol, CS 311.1, C-H in CS(=O)(=O)c1cccc(C=O)c1 382.9
ΔH = 741.2 - 694.0 = 47.2 kJ/mol